# Bonds broken and formed, calculated (gas phase, 298.15 K, bond dissociation enthalpies in kJ/mol, machine-learned potential, ±3 kJ/mol)

OCCc1ccncc1CNC1CCCCC1 + S → OCCc1ccncc1S + CNC1CCCCC1: ΔH 29.0 kJ/mol
  broken: C-C in OCCc1ccncc1CNC1CCCCC1 404.9, S-H in S 380.5
  formed: C-S in OCCc1ccncc1S 370.0, C-H in CNC1CCCCC1 386.4